Relaxed molecules, computed positions (Å). Atoms in no particular order

18
C7H9NO
C 2.783 0.328 1.317
C -1.387 0.122 -1.293
H -1.658 2.045 -0.314
H -0.963 0.530 -2.211
H -2.716 0.774 0.288
C -0.290 -0.385 -0.419
H 1.541 -2.368 1.485
C -2.251 1.180 -0.609
O 3.092 1.486 1.090
H 0.900 1.369 -0.279
H -2.003 -0.728 -1.585
H -3.038 1.526 -1.277
C -0.098 -1.630 0.156
H 3.407 -0.314 1.958
C 1.092 -1.574 0.912
H -0.750 -2.477 0.031
N 0.743 0.408 -0.029
C 1.598 -0.294 0.781

Bonds of each atom but hydrogen, with their lengths:
C1: O9 1.220, H14 1.101, C18 1.442
C2: H4 1.090, C6 1.491, C8 1.528, H11 1.090
C6: C2 1.491, C13 1.385, N17 1.359
C8: C2 1.528, H3 1.089, H5 1.089, H12 1.089
O9: C1 1.220
C13: C6 1.385, C15 1.411, H16 1.076
C15: H7 1.077, C13 1.411, C18 1.383
N17: C6 1.359, H10 1.005, C18 1.371
C18: C1 1.442, C15 1.383, N17 1.371

Double bond: C1=O9
Aromatic bonds: C6:C13, C6:N17, C13:C15, C15:C18, N17:C18

SMILES: CCc1ccc(C=O)[nH]1

Atoms in the order of the SMILES: C8, C2, C6, C13, C15, C18, C1, O9, N17

21
C7H9NO4
H 0.644 -2.506 0.134
H 0.428 3.891 0.837
O 1.068 4.376 1.390
C 1.890 3.454 1.892
H 1.431 1.441 2.367
H -2.285 -4.428 -2.319
H -2.193 -2.831 -3.116
C -2.304 -3.355 -2.170
H -0.874 0.942 -0.543
C -0.007 0.895 0.102
H 2.485 1.644 0.969
C -1.046 -1.769 -1.014
H -3.232 -3.046 -1.697
O 2.801 3.716 2.627
O -1.193 -3.067 -1.312
C 0.574 -0.423 0.361
H 1.446 -0.460 1.001
O -1.779 -0.903 -1.426
C 1.588 2.024 1.459
N 0.430 1.998 0.580
C 0.129 -1.593 -0.125

Bonds of each atom but hydrogen, with their lengths:
O3: H2 0.975, C4 1.333
C4: O3 1.333, O14 1.199, C19 1.524
C8: H6 1.083, H7 1.087, H13 1.086, O15 1.433
C10: H9 1.082, C16 1.463, N20 1.279
C12: O15 1.340, O18 1.207, C21 1.484
O14: C4 1.199
O15: C8 1.433, C12 1.340
C16: C10 1.463, H17 1.082, C21 1.343
O18: C12 1.207
C19: C4 1.524, H5 1.090, H11 1.090, N20 1.454
N20: C10 1.279, C19 1.454
C21: H1 1.080, C12 1.484, C16 1.343

Double bonds: C4=O14, C10=N20, C12=O18, C16=C21

SMILES: COC(=O)/C=C\C=N/CC(=O)O

Atoms in the order of the SMILES: C8, O15, C12, O18, C21, C16, C10, N20, C19, C4, O14, O3

33
C14H17NO
H -2.595 1.020 2.067
C 2.009 1.197 2.374
C -2.483 0.311 1.252
C -1.209 0.455 0.460
N 1.059 -1.234 -3.626
H 3.081 -0.121 3.685
C 2.220 -0.001 3.044
O -0.325 -2.544 -2.422
H -0.502 -1.704 1.953
H -2.005 -0.372 -1.363
C 1.199 1.877 -2.070
C -1.132 -0.512 -0.721
C 0.898 1.346 1.546
H -1.167 -1.544 -0.371
H -0.658 1.280 -2.829
H 1.008 -0.441 -0.904
C 0.193 1.012 -2.209
C 1.314 -1.046 2.886
C 0.134 -0.337 -1.556
H 1.469 -1.980 3.408
H 1.187 2.838 -2.563
H -3.380 -1.331 0.263
H 0.738 2.279 1.021
C 0.243 -1.481 -2.570
C -0.013 0.305 1.378
H 2.704 2.016 2.494
H -1.182 1.479 0.072
H 1.493 -0.339 -3.748
C -3.438 -0.596 1.052
H 1.200 -1.962 -4.301
C 0.205 -0.892 2.063
H 2.053 1.642 -1.447
H -4.314 -0.620 1.684

Bonds of each atom but hydrogen, with their lengths:
C2: C7 1.389, C13 1.394, H26 1.081
C3: H1 1.086, C4 1.507, C29 1.332
C4: C3 1.507, C12 1.528, C25 1.515, H27 1.095
N5: C24 1.357, H28 1.002, H30 1.003
C7: C2 1.389, H6 1.080, C18 1.392
O8: C24 1.214
C11: C17 1.334, H21 1.080, H32 1.083
C12: C4 1.528, H10 1.093, H14 1.090, C19 1.527
C13: C2 1.394, H23 1.082, C25 1.393
C17: C11 1.334, H15 1.086, C19 1.500
C18: C7 1.392, H20 1.081, C31 1.390
C19: C12 1.527, H16 1.095, C17 1.500, C24 1.533
C24: N5 1.357, O8 1.214, C19 1.533
C25: C4 1.515, C13 1.393, C31 1.396
C29: C3 1.332, H22 1.080, H33 1.080
C31: H9 1.082, C18 1.390, C25 1.396

Double bonds: C3=C29, O8=C24, C11=C17
Aromatic bonds: C2:C7, C2:C13, C7:C18, C13:C25, C18:C31, C25:C31

SMILES: C=C[C@H](C[C@H](C=C)C(N)=O)c1ccccc1

Atoms in the order of the SMILES: C29, C3, C4, C12, C19, C17, C11, C24, N5, O8, C25, C31, C18, C7, C2, C13